Reaction energies, calculated (gas phase, 298.15 K, ±0.7 kcal/mol)

reaction: type, reaction enthalpy (kcal/mol)
COc1ccc(CCOC(C)=O)cc1 + O[N+](=O)[O-] → COc1ccc(CCOC(C)=O)c([N+](=O)[O-])c1 + O: nitration of the aromatic ring with nitric acid, -29.1
COc1ccc(CCOC(C)=O)cc1 + ClCl → COc1ccc(CC(Cl)OC(C)=O)cc1 + Cl: chlorination of a saturated carbon, -31.1
COc1ccc(CCOC(C)=O)cc1 + O → CC(=O)O + COc1ccc(CCO)cc1: hydrolysis of the C(=O)-O bond, 3.5
COc1ccc(CCOC(C)=O)cc1 + C → CC + COc1ccc(CCOC=O)cc1: exchange of groups with methane, 9.9
COc1ccc(CCOC(C)=O)cc1 + ClCl → COc1ccc(C(Cl)COC(C)=O)cc1 + Cl: chlorination of a saturated carbon, -29.3
COc1ccc(CCOC(C)=O)cc1 + ClCl → COc1ccc(CCOC(C)=O)cc1Cl + Cl: chlorination of the aromatic ring, -27.8
COc1ccc(CCOC(C)=O)cc1 + O[N+](=O)[O-] → COc1ccc(CCOC(C)=O)cc1[N+](=O)[O-] + O: nitration of the aromatic ring with nitric acid, -25.1
COc1ccc(CCOC(C)=O)cc1 + ClCl → COc1ccc(CCOC(C)=O)c(Cl)c1 + Cl: chlorination of the aromatic ring, -30.0
C=CC1CCCC(Cl)O1 + C=CC=C → ClC1CCCC(C2CC=CCC2)O1: Diels-Alder reaction with 1,3-butadiene, -40.8
C=CC1CCCC(Cl)O1 + Cl → CC(Cl)C1CCCC(Cl)O1: addition of hydrogen chloride to the C=C bond, -17.7
C=CC1CCCC(Cl)O1 → C=CC1CCC=CO1 + Cl: loss of hydrogen chloride, 15.2
C=CC1CCCC(Cl)O1 + Br → ClC1CCCC(CCBr)O1: addition of hydrogen bromide to the C=C bond, -18.9
C=CC1CCCC(Cl)O1 + Cl → ClCCC1CCCC(Cl)O1: addition of hydrogen chloride to the C=C bond, -14.8
C=CC1CCCC(Cl)O1 + [H][H] → CCC1CCCC(Cl)O1: hydrogenation of the C=C bond, -31.4
C=CC1CCCC(Cl)O1 + Br → CC(Br)C1CCCC(Cl)O1: addition of hydrogen bromide to the C=C bond, -20.0
C=CC1CCCC(Cl)O1 + O → C=CC1CCCC(O)O1 + Cl: exchange of chlorine for hydroxyl, 1.0
CN(C)c1ccc(CN)cn1 + ClCl → CN(C)c1ccc(CN)c(Cl)n1 + Cl: chlorination of the aromatic ring, -32.3
CN(C)c1ccc(CN)cn1 + ClCl → CN(C)c1cc(Cl)c(CN)cn1 + Cl: chlorination of the aromatic ring, -30.7
CN(C)c1ccc(CN)cn1 + O[N+](=O)[O-] → CN(C)c1ccc(CN)c([N+](=O)[O-])n1 + O: nitration of the aromatic ring with nitric acid, -29.9
CN(C)c1ccc(CN)cn1 + O[N+](=O)[O-] → CN(C)c1cc([N+](=O)[O-])c(CN)cn1 + O: nitration of the aromatic ring with nitric acid, -28.5
CN(C)c1ccc(CN)cn1 + ClCl → CN(CCl)c1ccc(CN)cn1 + Cl: chlorination of a saturated carbon, -33.4
CN(C)c1ccc(CN)cn1 + ClCl → CN(C)c1ccc(C(N)Cl)cn1 + Cl: chlorination of a saturated carbon, -34.5
CN(C)c1ccc(CN)cn1 + C → CN + Cc1ccc(N(C)C)nc1: exchange of groups with methane, 4.5
CC(=O)ON1CC(O)CC1=O → CC(=O)ON1C=CCC1=O + O: loss of water, 11.7
CC(=O)ON1CC(O)CC1=O → CC(=O)ON1CC=CC1=O + O: loss of water, 11.2
CC(=O)ON1CC(O)CC1=O + ClCl → CC(=O)ON1C(=O)CC(O)C1Cl + Cl: chlorination of a saturated carbon, -30.6
CC(=O)ON1CC(O)CC1=O + C → CC + O=CON1CC(O)CC1=O: exchange of groups with methane, 12.8
CC(=O)ON1CC(O)CC1=O + ClCl → CC(=O)ON1CC(O)(Cl)CC1=O + Cl: chlorination of a saturated carbon, -30.4
CC(=O)ON1CC(O)CC1=O → CC(=O)ON1CC(=O)CC1=O + [H][H]: loss of hydrogen from the alcohol, 16.9